# Vibrations (calculated, isolated molecules, harmonic)

## C#CCCO[C@H]1NCCC[C@H]1C(=O)N[C@H]1C[C@H]2C[C@H]2CC[C@H]1SC, C19H30N2O2S

Harmonic vibrations (cm^-1): 16, 28, 41, 43, 56, 57, 61, 79, 95, 115, 144, 153, 181, 184, 193, 204, 218, 229, 234, 258, 270, 315, 322, 327, 329, 339, 361, 379, 414, 443, 450, 473, 519, 527, 545, 555, 567, 584, 596, 636, 638, 647, 713, 730, 740, 752, 759, 779, 811, 821, 846, 850, 866, 874, 895, 911, 927, 935, 939, 948, 967, 986, 992, 1000, 1005, 1024, 1032, 1046, 1056, 1060, 1061, 1094, 1096, 1109, 1118, 1134, 1138, 1142, 1145, 1157, 1160, 1178, 1204, 1219, 1235, 1248, 1250, 1257, 1261, 1270, 1283, 1292, 1304, 1318, 1322, 1335, 1344, 1353, 1354, 1357, 1364, 1368, 1381, 1387, 1394, 1395, 1403, 1410, 1417, 1423, 1444, 1474, 1478, 1480, 1480, 1492, 1493, 1495, 1497, 1503, 1504, 1510, 1511, 1548, 1723, 2174, 3014, 3018, 3024, 3030, 3031, 3035, 3038, 3042, 3045, 3049, 3051, 3053, 3068, 3075, 3077, 3077, 3082, 3085, 3087, 3100, 3116, 3133, 3134, 3144, 3150, 3156, 3227, 3462, 3527, 3599
Zero-point energy: 296.3 kcal/mol
Entropy at 298.15 K (vibrations below 60 cm^-1 counted as 60): 695.7 J/(mol K)
Rotational constants (GHz): 0.391, 0.136, 0.118

## CNc1c[nH]cc1S(=O)(=O)c1ccc(Cl)nn1, C9H9ClN4O2S

Harmonic vibrations (cm^-1): 22, 27, 44, 85, 120, 144, 159, 201, 212, 231, 250, 291, 312, 325, 348, 367, 396, 429, 487, 505, 520, 548, 592, 610, 628, 638, 640, 662, 720, 767, 773, 797, 824, 860, 910, 1006, 1048, 1053, 1075, 1079, 1118, 1144, 1156, 1159, 1167, 1171, 1191, 1221, 1283, 1328, 1333, 1369, 1396, 1420, 1462, 1493, 1499, 1513, 1530, 1565, 1582, 1593, 1633, 2992, 3078, 3140, 3218, 3231, 3283, 3288, 3577, 3688
Zero-point energy: 116.5 kcal/mol
Entropy at 298.15 K (vibrations below 60 cm^-1 counted as 60): 523.7 J/(mol K)
Rotational constants (GHz): 0.642, 0.230, 0.221

## CC(C)[C@H]1C[C@]2(S)C[C@@H](/N=C\c3ccns3)C[C@@H]12, C14H20N2S2

Harmonic vibrations (cm^-1): 26, 43, 44, 57, 86, 106, 138, 164, 205, 210, 223, 236, 263, 272, 297, 327, 349, 367, 379, 403, 437, 467, 503, 521, 530, 582, 613, 623, 659, 686, 726, 747, 782, 783, 806, 818, 829, 864, 900, 903, 922, 927, 935, 937, 946, 971, 978, 989, 999, 1037, 1061, 1068, 1072, 1107, 1140, 1166, 1184, 1189, 1198, 1217, 1221, 1224, 1240, 1246, 1254, 1262, 1295, 1299, 1303, 1312, 1329, 1366, 1367, 1402, 1410, 1418, 1422, 1439, 1446, 1478, 1487, 1493, 1498, 1504, 1510, 1516, 1533, 1669, 2655, 2968, 3013, 3022, 3023, 3033, 3050, 3060, 3070, 3078, 3093, 3106, 3107, 3109, 3111, 3114, 3122, 3125, 3208, 3228
Zero-point energy: 199.1 kcal/mol
Entropy at 298.15 K (vibrations below 60 cm^-1 counted as 60): 563.5 J/(mol K)
Rotational constants (GHz): 1.009, 0.154, 0.151

## CC(C)[C@H]1C[C@@]2(S)C[C@H](/N=C\c3ccns3)C[C@H]12, C14H20N2S2

Harmonic vibrations (cm^-1): 28, 36, 46, 66, 91, 112, 116, 148, 204, 215, 228, 238, 248, 275, 305, 330, 349, 368, 373, 393, 440, 478, 503, 506, 555, 582, 598, 623, 644, 657, 686, 732, 780, 806, 827, 830, 848, 867, 889, 906, 919, 929, 933, 943, 953, 964, 987, 993, 1022, 1037, 1050, 1068, 1080, 1117, 1138, 1156, 1174, 1187, 1201, 1217, 1223, 1233, 1238, 1252, 1256, 1265, 1277, 1291, 1300, 1319, 1323, 1358, 1371, 1401, 1404, 1419, 1424, 1436, 1445, 1484, 1488, 1493, 1497, 1498, 1510, 1516, 1533, 1672, 2669, 2954, 2999, 3019, 3025, 3027, 3050, 3053, 3067, 3072, 3097, 3102, 3107, 3107, 3109, 3121, 3122, 3123, 3208, 3227
Zero-point energy: 199.0 kcal/mol
Entropy at 298.15 K (vibrations below 60 cm^-1 counted as 60): 565.5 J/(mol K)
Rotational constants (GHz): 0.667, 0.174, 0.147